## Computed reaction enthalpies from bond strengths (gas phase, 298.15 K, bond dissociation enthalpies in kJ/mol, ±2 kJ/mol)

NC(=O)COC(=O)C(N)C(F)(F)F + ammonia (N) → NCOC(=O)C(N)C(F)(F)F + formamide (NC=O)
Broken: C-C in NC(=O)COC(=O)C(N)C(F)(F)F 362, N-H in ammonia (N) 449
Formed: C-N in NCOC(=O)C(N)C(F)(F)F 383, C-H in formamide (NC=O) 393
ΔH = 811 - 776 = 35 kJ/mol